# Isomers (computed, isolated molecules, 298.15 K)

## C12H12ClF3O (±0.03 eV)

{"isomer": "O=CC[C@H](CCl)Cc1ccc(C(F)(F)F)cc1", "relative_enthalpy_ev": 0.213}
{"isomer": "FC(F)(F)O[C@H]1CC[C@@H](c2ccc(Cl)cc2)C1", "relative_enthalpy_ev": 0.000}

## C10H21NO3Si (±0.011 eV)

{"isomer": "CO[C@H]1CC[C@](C)([Si](C)(C)C[N+](=O)[O-])C1", "relative_enthalpy_ev": 0.057}
{"isomer": "CO[C@H]1CC[C@@](C)([Si](C)(C)C[N+](=O)[O-])C1", "relative_enthalpy_ev": 0.000}

## C10H14N4O2S (±0.012 eV)

{"isomer": "NC(=O)[C@H]1CCC[C@H]1NC(=O)Nc1cncs1", "relative_enthalpy_ev": 0.005}
{"isomer": "NC(=O)[C@H]1CCC[C@@H]1NC(=O)Nc1cncs1", "relative_enthalpy_ev": 0.000}

## C5H6N2O2S (±0.02 eV)

{"isomer": "CC(=O)CSc1cnno1", "relative_enthalpy_ev": 2.343}
{"isomer": "C[C@H](C=O)Oc1cnns1", "relative_enthalpy_ev": 2.190}
{"isomer": "NS(=O)(=O)c1cccnc1", "relative_enthalpy_ev": 0.663}
{"isomer": "CSc1ccnn1C(=O)O", "relative_enthalpy_ev": 0.269}
{"isomer": "COC(=O)Cc1ncsn1", "relative_enthalpy_ev": 0.148}
{"isomer": "COC(=O)c1[nH]cnc1S", "relative_enthalpy_ev": 0.000}

## C7H10SSi (±0.018 eV)

{"isomer": "[SiH3][C@H]1C[C@H]1c1cccs1", "relative_enthalpy_ev": 0.559}
{"isomer": "[SiH3]C/C=C/c1cccs1", "relative_enthalpy_ev": 0.140}
{"isomer": "C=C(C)c1ccc([SiH3])s1", "relative_enthalpy_ev": 0.000}

## C8H10N2O2 (±0.01 eV)

{"isomer": "CC(=O)N/C=C/[C@H](C=O)CC#N", "relative_enthalpy_ev": 0.046}
{"isomer": "CC(=O)N/C=C\\[C@H](C=O)CC#N", "relative_enthalpy_ev": 0.000}

## C13H16O (±0.03 eV)

{"isomer": "COc1ccc(CC#CC(C)C)cc1", "relative_enthalpy_ev": 1.465}
{"isomer": "c1cc(CC2CCC2)cc([C@H]2CO2)c1", "relative_enthalpy_ev": 1.411}
{"isomer": "COc1ccc(C=C=CC(C)C)cc1", "relative_enthalpy_ev": 1.312}
{"isomer": "COc1ccc(C#CCC(C)C)cc1", "relative_enthalpy_ev": 1.311}
{"isomer": "COc1cccc(/C=C/CC2CC2)c1", "relative_enthalpy_ev": 1.278}
{"isomer": "COc1ccc(/C=C(\\C)C2CC2)cc1", "relative_enthalpy_ev": 1.222}
{"isomer": "CO/C(=C/c1ccc(C)cc1)C1CC1", "relative_enthalpy_ev": 1.158}
{"isomer": "Cc1ccc(/C(=C\\CO)C2CC2)cc1", "relative_enthalpy_ev": 0.939}
{"isomer": "C=C[C@H]1C[C@H](Cc2ccccc2)CO1", "relative_enthalpy_ev": 0.434}
{"isomer": "C=C(C)/C=C/c1cccc(CCO)c1", "relative_enthalpy_ev": 0.331}
{"isomer": "C=CC[C@H](CC=O)c1ccc(C)cc1", "relative_enthalpy_ev": 0.255}
{"isomer": "CC(=O)CC/C=C/Cc1ccccc1", "relative_enthalpy_ev": 0.000}

## C11H14O2 (±0.02 eV)

{"isomer": "OC[C@H]1CO[C@H](c2ccccc2)C1", "relative_enthalpy_ev": 1.273}
{"isomer": "CC[C@H](CC(=O)O)c1ccccc1", "relative_enthalpy_ev": 0.000}